**Computed reaction thermochemistry (gas phase, 298.15 K, machine-learned potential, ±0.6 kcal/mol)**

{"reaction": "ethane (CC) + Cc1csc(Cl)n1 -> CCc1csc(Cl)n1 + methane (C)", "type": "reverse of the exchange of groups with methane", "delta_h_kcal_per_mol": -2.7, "gibbs_energy_of_reaction_kcal_per_mol": -1.9}
{"reaction": "CCc1nc(Cl)sc1Cl + hydrogen chloride (Cl) -> CCc1csc(Cl)n1 + chlorine (ClCl)", "type": "reverse of the chlorination of the aromatic ring", "delta_h_kcal_per_mol": 24.7, "gibbs_energy_of_reaction_kcal_per_mol": 24.3}
{"reaction": "Fc1nc(CCCl)cs1 + hydrogen chloride (Cl) -> CCc1csc(F)n1 + chlorine (ClCl)", "type": "reverse of the chlorination of a saturated carbon", "delta_h_kcal_per_mol": 28.7, "gibbs_energy_of_reaction_kcal_per_mol": 28.0}
{"reaction": "CCc1nc(F)sc1[N+](=O)[O-] + water (O) -> CCc1csc(F)n1 + nitric acid (O[N+](=O)[O-])", "type": "reverse of the nitration of the aromatic ring with nitric acid", "delta_h_kcal_per_mol": 24.2, "gibbs_energy_of_reaction_kcal_per_mol": 22.7}
{"reaction": "CCc1csc(N(C)CCl)n1 + hydrogen chloride (Cl) -> CCc1csc(N(C)C)n1 + chlorine (ClCl)", "type": "reverse of the chlorination of a saturated carbon", "delta_h_kcal_per_mol": 32.0, "gibbs_energy_of_reaction_kcal_per_mol": 31.0}
{"reaction": "CCc1nc(N(C)C)sc1[N+](=O)[O-] + water (O) -> CCc1csc(N(C)C)n1 + nitric acid (O[N+](=O)[O-])", "type": "reverse of the nitration of the aromatic ring with nitric acid", "delta_h_kcal_per_mol": 28.3, "gibbs_energy_of_reaction_kcal_per_mol": 27.0}
{"reaction": "Nc1nc(CCCl)cs1 + hydrogen chloride (Cl) -> CCc1csc(N)n1 + chlorine (ClCl)", "type": "reverse of the chlorination of a saturated carbon", "delta_h_kcal_per_mol": 29.0, "gibbs_energy_of_reaction_kcal_per_mol": 28.3}
{"reaction": "ethane (CC) + Cc1csc(N)n1 -> CCc1csc(N)n1 + methane (C)", "type": "reverse of the exchange of groups with methane", "delta_h_kcal_per_mol": -2.6, "gibbs_energy_of_reaction_kcal_per_mol": -1.8}
{"reaction": "CCc1nc(O)sc1Cl + hydrogen chloride (Cl) -> CCc1csc(O)n1 + chlorine (ClCl)", "type": "reverse of the chlorination of the aromatic ring", "delta_h_kcal_per_mol": 25.0, "gibbs_energy_of_reaction_kcal_per_mol": 24.6}
{"reaction": "CCc1nc(O)sc1[N+](=O)[O-] + water (O) -> CCc1csc(O)n1 + nitric acid (O[N+](=O)[O-])", "type": "reverse of the nitration of the aromatic ring with nitric acid", "delta_h_kcal_per_mol": 25.9, "gibbs_energy_of_reaction_kcal_per_mol": 24.3}
{"reaction": "ethane (CC) + CCc1csc(OC=O)n1 -> CCc1csc(OC(C)=O)n1 + methane (C)", "type": "reverse of the exchange of groups with methane", "delta_h_kcal_per_mol": -10.2, "gibbs_energy_of_reaction_kcal_per_mol": -9.7}
{"reaction": "ethane (CC) + CC(=O)Oc1nc(C)cs1 -> CCc1csc(OC(C)=O)n1 + methane (C)", "type": "reverse of the exchange of groups with methane", "delta_h_kcal_per_mol": -2.7, "gibbs_energy_of_reaction_kcal_per_mol": -1.8}